Bond dissociation enthalpies, calculated (isolated molecules, 298.15 K, some bonds left out, from a machine-learned potential, ±0.02 eV)

CC(=O)OC(CCO)CCO:

bond: radicals formed; bond dissociation enthalpy (eV)
C-C: [CH2]C(CCO)OC(C)=O + [CH2]O; 3.711
C-O: CC([O])=O + OCC[CH]CCO; 3.823
C-C: CC(=O)O[CH]CCO + [CH2]CO; 3.898
C-O: [CH2]CC(CCO)OC(C)=O + hydroxyl radical, [OH]; 3.984
C-C: methyl radical, [CH3] + O=[C]OC(CCO)CCO; 4.034
C-H: CC(=O)OC(C[CH]O)CCO + hydrogen atom, [H]; 4.058
C-H: CC(=O)O[C](CCO)CCO + hydrogen atom, [H]; 4.263
C-H: [CH2]C(=O)OC(CCO)CCO + hydrogen atom, [H]; 4.284
C-O: acetyl radical, C[C]=O + [O]C(CCO)CCO; 4.365
C-H: CC(=O)OC([CH]CO)CCO + hydrogen atom, [H]; 4.370
O-H: CC(=O)OC(CC[O])CCO + hydrogen atom, [H]; 4.571

C1=CC(Oc2ccccc2)CCC1:

C-O: [CH]1C=CCCC1 + phenoxy radical, [O]c1ccccc1; 2.257
C-H: C1=C[C](Oc2ccccc2)CCC1 + hydrogen atom, [H]; 3.556
C-H: [CH]1C=CC(Oc2ccccc2)CC1 + hydrogen atom, [H]; 3.635
C-H: [CH]1CC=CC(Oc2ccccc2)C1 + hydrogen atom, [H]; 4.271
C-H: [CH]1CCC=CC1Oc1ccccc1 + hydrogen atom, [H]; 4.333
C-O: [O]C1C=CCCC1 + phenyl radical, [c]1ccccc1; 4.388
C-H: [C]1=CC(Oc2ccccc2)CCC1 + hydrogen atom, [H]; 4.728
C-H: [C]1=CCCCC1Oc1ccccc1 + hydrogen atom, [H]; 4.759
C-H: [c]1ccccc1OC1C=CCCC1 + hydrogen atom, [H]; 4.849
C-H: [c]1cccc(OC2C=CCCC2)c1 + hydrogen atom, [H]; 4.872
C-H: [c]1ccc(OC2C=CCCC2)cc1 + hydrogen atom, [H]; 4.929

ClCCCCCCc1ccccc1:

C-C: [CH2]CCCCCl + benzyl radical, [CH2]c1ccccc1; 3.348
C-Cl: chlorine atom, [Cl] + [CH2]CCCCCc1ccccc1; 3.684
C-H: ClCCCCC[CH]c1ccccc1 + hydrogen atom, [H]; 3.819
C-C: [CH2]Cl + [CH2]CCCCc1ccccc1; 3.840
C-C: [CH2]CCl + [CH2]CCCc1ccccc1; 3.848
C-C: [CH2]CCCl + [CH2]CCc1ccccc1; 3.871
C-C: [CH2]CCCCl + [CH2]Cc1ccccc1; 3.874
C-H: ClC[CH]CCCCc1ccccc1 + hydrogen atom, [H]; 4.216
C-H: Cl[CH]CCCCCc1ccccc1 + hydrogen atom, [H]; 4.220
C-H: ClCCC[CH]CCc1ccccc1 + hydrogen atom, [H]; 4.281
C-H: ClCCCC[CH]Cc1ccccc1 + hydrogen atom, [H]; 4.290
C-H: ClCC[CH]CCCc1ccccc1 + hydrogen atom, [H]; 4.298
C-C: [CH2]CCCCCCl + phenyl radical, [c]1ccccc1; 4.459
C-H: ClCCCCCCc1[c]cccc1 + hydrogen atom, [H]; 4.856
C-H: ClCCCCCCc1c[c]ccc1 + hydrogen atom, [H]; 4.877
C-H: ClCCCCCCc1cc[c]cc1 + hydrogen atom, [H]; 4.896

NCCC(=O)c1cccc(-c2ccccc2)c1:

C-C: [CH2]N + [CH2]C(=O)c1cccc(-c2ccccc2)c1; 3.399
C-C: [CH2]CN + O=[C]c1cccc(-c2ccccc2)c1; 3.729
C-N: amino radical, [NH2] + [CH2]CC(=O)c1cccc(-c2ccccc2)c1; 3.769
C-H: N[CH]CC(=O)c1cccc(-c2ccccc2)c1 + hydrogen atom, [H]; 4.004
C-H: NC[CH]C(=O)c1cccc(-c2ccccc2)c1 + hydrogen atom, [H]; 4.098
C-C: NCC[C]=O + [c]1cccc(-c2ccccc2)c1; 4.273
N-H: [NH]CCC(=O)c1cccc(-c2ccccc2)c1 + hydrogen atom, [H]; 4.392
C-H: NCCC(=O)c1[c]c(-c2ccccc2)ccc1 + hydrogen atom, [H]; 4.838
C-H: NCCC(=O)c1[c]ccc(-c2ccccc2)c1 + hydrogen atom, [H]; 4.863
C-H: NCCC(=O)c1cccc(-c2[c]cccc2)c1 + hydrogen atom, [H]; 4.872
C-H: NCCC(=O)c1cc[c]c(-c2ccccc2)c1 + hydrogen atom, [H]; 4.884
C-H: NCCC(=O)c1c[c]cc(-c2ccccc2)c1 + hydrogen atom, [H]; 4.884
C-H: NCCC(=O)c1cccc(-c2c[c]ccc2)c1 + hydrogen atom, [H]; 4.885
C-H: NCCC(=O)c1cccc(-c2cc[c]cc2)c1 + hydrogen atom, [H]; 4.900
C-C: NCCC(=O)c1c[c]ccc1 + phenyl radical, [c]1ccccc1; 5.120

CCNC(=O)OCF:

C-C: methyl radical, [CH3] + [CH2]NC(=O)OCF; 3.673
C-H: C[CH]NC(=O)OCF + hydrogen atom, [H]; 4.071
C-O: CCNC([O])=O + [CH2]F; 4.116
C-O: CCN[C]=O + [O]CF; 4.124
C-N: ethyl radical, [CH2]C + [NH]C(=O)OCF; 4.240
C-H: CCNC(=O)O[CH]F + hydrogen atom, [H]; 4.415
C-H: [CH2]CNC(=O)OCF + hydrogen atom, [H]; 4.443
C-N: CC[NH] + O=[C]OCF; 4.473
N-H: CC[N]C(=O)OCF + hydrogen atom, [H]; 4.754
C-F: [CH2]OC(=O)NCC + fluorine atom, [F]; 5.023

O=CN1CSCCC1Br:

C-Br: O=CN1[CH]CCSC1 + bromine atom, [Br]; 2.897
C-H: O=CN1[CH]SCCC1Br + hydrogen atom, [H]; 3.947
C-N: formyl radical, [CH]=O + BrC1CCSC[N]1; 3.994
C-H: O=CN1CS[CH]CC1Br + hydrogen atom, [H]; 4.116
C-H: O=[C]N1CSCCC1Br + hydrogen atom, [H]; 4.120
C-H: O=CN1CSCC[C]1Br + hydrogen atom, [H]; 4.252

CCCC(=O)N(C)COC:

C-O: [CH2]N(C)C(=O)CCC + methoxy radical, C[O]; 3.585
C-O: CCCC(=O)N(C)C[O] + methyl radical, [CH3]; 3.656
C-C: [CH2]CC + COCN(C)[C]=O; 3.696
C-C: ethyl radical, [CH2]C + [CH2]C(=O)N(C)COC; 3.723
C-C: methyl radical, [CH3] + [CH2]CC(=O)N(C)COC; 3.893
C-N: CCCC(=O)[N]COC + methyl radical, [CH3]; 3.907
C-N: CCCC(=O)[N]C + [CH2]OC; 3.915
C-N: CCC[C]=O + C[N]COC; 3.972
C-H: [CH2]N(COC)C(=O)CCC + hydrogen atom, [H]; 4.043
C-H: CC[CH]C(=O)N(C)COC + hydrogen atom, [H]; 4.096
C-H: CCCC(=O)N(C)[CH]OC + hydrogen atom, [H]; 4.126
C-H: [CH2]OCN(C)C(=O)CCC + hydrogen atom, [H]; 4.186
C-H: C[CH]CC(=O)N(C)COC + hydrogen atom, [H]; 4.320
C-H: [CH2]CCC(=O)N(C)COC + hydrogen atom, [H]; 4.406

CCP(=O)(O)O:

C-C: methyl radical, [CH3] + [CH2]P(=O)(O)O; 3.927
C-P: ethyl radical, [CH2]C + O=[P](O)O; 3.994
C-H: C[CH]P(=O)(O)O + hydrogen atom, [H]; 4.311
C-H: [CH2]CP(=O)(O)O + hydrogen atom, [H]; 4.397
O-H: CCP([O])(=O)O + hydrogen atom, [H]; 4.971
O-P: CC[P](=O)O + hydroxyl radical, [OH]; 5.262